Geometry and vibrations, computed (isolated molecules, Å, at the energy minimum)

FC(F)(F)O[C@@H]1C[C@@H](Br)[C@H](C(F)(F)F)c2c1n[nH]c2OCN1CC1, C12H12BrF6N3O2:

Frequencies (harmonic, cm-1): 15, 19, 30, 47, 49, 60, 68, 71, 88, 96, 122, 162, 184, 197, 210, 225, 257, 286, 292, 315, 333, 382, 392, 427, 451, 477, 492, 504, 538, 545, 596, 601, 620, 631, 640, 649, 685, 702, 730, 734, 761, 784, 794, 839, 845, 884, 908, 912, 938, 991, 1019, 1030, 1041, 1060, 1088, 1111, 1126, 1130, 1135, 1138, 1153, 1166, 1183, 1188, 1197, 1206, 1220, 1224, 1258, 1274, 1291, 1295, 1309, 1314, 1326, 1331, 1355, 1357, 1373, 1390, 1414, 1424, 1451, 1490, 1496, 1508, 1530, 1536, 1553, 1659, 3018, 3071, 3078, 3085, 3086, 3127, 3128, 3133, 3136, 3226, 3238, 3616
Zero-point energy: 159.9 kcal/mol
Entropy at 298.15 K (vibrations below 60 cm^-1 counted as 60): 656.9 J/(mol K)
Rotational constants (GHz): 0.222, 0.134, 0.108

36
C12H12BrF6N3O2
F 3.313 -2.824 -2.134
Br -0.957 -0.052 -3.849
C -0.727 -0.164 0.642
H -3.115 -2.628 3.362
C -2.161 -1.082 4.646
C 0.077 1.248 -2.809
C 1.529 0.797 -2.735
H 2.093 1.554 -2.188
C 3.791 -1.594 -2.333
O 3.114 -0.656 -1.665
H -0.120 -1.748 1.875
C -1.693 0.315 2.712
C -0.196 0.293 -0.545
C -0.263 2.771 -0.835
H -2.437 -0.144 5.111
N 0.023 -1.216 1.031
N -1.679 -1.023 3.265
F -0.646 3.766 -1.648
N 1.024 -1.492 0.167
H -1.644 -1.783 5.283
C -0.599 1.414 -1.440
C 1.720 -0.534 -2.016
F 1.042 2.937 -0.599
O -1.818 0.271 1.302
C 0.884 -0.580 -0.783
H -3.855 -0.958 3.245
H 1.943 0.730 -3.739
H -0.005 2.165 -3.384
C -3.011 -1.568 3.536
F -0.899 2.945 0.327
H -2.552 0.899 3.053
F 3.770 -1.392 -3.661
F 5.049 -1.562 -1.932
H 1.447 -1.362 -2.670
H -0.763 0.816 2.987
H -1.680 1.439 -1.580

FC(F)(F)O[C@@H]1C[C@H](Br)[C@H](C(F)(F)F)c2c1n[nH]c2OCN1CC1, C12H12BrF6N3O2:

Frequencies (harmonic, cm-1): 12, 20, 26, 39, 46, 61, 70, 79, 94, 122, 130, 150, 163, 206, 218, 232, 237, 263, 288, 316, 334, 367, 388, 426, 452, 472, 479, 511, 532, 547, 574, 602, 620, 627, 636, 660, 683, 722, 731, 741, 768, 784, 797, 830, 844, 873, 902, 912, 942, 1005, 1022, 1041, 1051, 1066, 1092, 1110, 1124, 1130, 1134, 1137, 1153, 1161, 1183, 1188, 1200, 1213, 1218, 1225, 1242, 1275, 1291, 1294, 1312, 1315, 1325, 1330, 1344, 1350, 1370, 1411, 1415, 1424, 1449, 1496, 1503, 1508, 1529, 1534, 1548, 1653, 3020, 3067, 3074, 3088, 3090, 3095, 3128, 3134, 3152, 3227, 3238, 3612
Zero-point energy: 159.9 kcal/mol
Entropy at 298.15 K (vibrations below 60 cm^-1 counted as 60): 656.0 J/(mol K)
Rotational constants (GHz): 0.201, 0.143, 0.093

36
C12H12BrF6N3O2
N -1.099 -0.940 3.515
F 2.894 1.202 -0.911
C 0.041 -0.520 -2.661
H -0.385 -0.794 5.570
H -0.050 0.846 3.977
C -0.201 -0.547 -1.190
F 2.097 1.643 1.037
C -2.198 -0.480 4.367
C 0.858 0.712 -3.051
C 0.003 0.563 -0.347
F 2.497 3.239 -0.335
N -0.724 -1.584 -0.552
F -0.994 -2.891 -3.702
Br 1.191 3.538 -3.093
F 1.001 -3.435 -4.310
C -0.451 0.127 0.880
O 0.773 -1.694 -3.063
C -0.136 0.091 3.190
H -0.670 2.099 -2.442
C 0.599 1.870 -0.765
C 0.397 1.951 -2.287
C -1.103 -1.298 4.935
H -1.257 -2.344 5.145
H 0.834 -0.377 3.011
H 0.752 0.888 -4.119
C 0.208 -2.416 -4.036
F 0.031 -1.706 -5.163
N -0.868 -1.146 0.716
H 1.907 0.511 -2.849
H -3.156 -0.932 4.161
O -0.544 0.808 2.039
H 0.072 2.702 -0.294
H -1.216 -1.739 1.453
H -2.218 0.574 4.610
C 2.036 1.991 -0.257
H -0.919 -0.513 -3.180

FC(F)(F)O[C@@H]1C[C@H](Br)N(C(F)(F)F)C1, C6H6BrF6NO:

Frequencies (harmonic, cm-1): 23, 36, 49, 66, 88, 118, 162, 193, 250, 267, 292, 343, 417, 441, 451, 470, 491, 558, 598, 610, 635, 643, 683, 726, 757, 839, 871, 916, 945, 1021, 1046, 1073, 1101, 1118, 1179, 1189, 1190, 1223, 1244, 1247, 1271, 1290, 1312, 1328, 1337, 1352, 1371, 1404, 1441, 1478, 1520, 3053, 3077, 3114, 3148, 3171, 3186
Zero-point energy: 84.9 kcal/mol
Entropy at 298.15 K (vibrations below 60 cm^-1 counted as 60): 501.5 J/(mol K)
Rotational constants (GHz): 0.734, 0.269, 0.223

21
C6H6BrF6NO
H -0.711 -1.637 1.252
H 0.029 -1.667 -0.940
H -0.128 0.265 2.624
C -1.858 -0.948 -2.296
C 0.985 0.237 -0.486
F -2.629 -1.685 -1.486
F -2.635 -0.271 -3.115
F 3.346 0.672 1.081
H -1.968 -0.510 0.722
O -1.089 -0.079 -1.626
C -0.161 0.398 1.551
Br -1.103 2.146 1.323
C -0.245 -0.664 -0.621
C -0.899 -0.678 0.772
N 1.132 0.361 0.962
F -1.137 -1.815 -3.018
C 2.166 1.180 1.442
H 0.768 1.200 -0.953
F 2.118 1.251 2.767
F 2.137 2.433 0.969
H 1.882 -0.190 -0.923

FC(F)(F)O[C@@H]1C[C@@H](C(F)(F)F)Cc2ncccc21, C11H9F6NO:

Frequencies (harmonic, cm-1): 29, 42, 48, 66, 76, 118, 140, 180, 188, 218, 281, 295, 334, 341, 419, 428, 447, 462, 494, 523, 558, 569, 584, 602, 613, 635, 638, 684, 736, 750, 777, 819, 852, 869, 907, 931, 948, 976, 991, 1004, 1059, 1069, 1085, 1137, 1148, 1161, 1176, 1179, 1210, 1226, 1229, 1261, 1268, 1284, 1290, 1312, 1323, 1330, 1355, 1378, 1396, 1410, 1441, 1477, 1489, 1498, 1498, 1626, 1642, 3042, 3054, 3072, 3092, 3119, 3126, 3176, 3183, 3214
Zero-point energy: 123.8 kcal/mol
Entropy at 298.15 K (vibrations below 60 cm^-1 counted as 60): 532.0 J/(mol K)
Rotational constants (GHz): 0.412, 0.315, 0.196

28
C11H9F6NO
C 0.493 3.039 1.787
O -1.476 -0.150 -1.291
C 0.154 3.435 0.496
F -1.304 -1.059 -3.319
C 0.489 0.821 1.219
H 0.377 0.350 -2.079
H 1.779 -0.756 1.803
C -1.911 -0.142 -2.553
H 0.251 -2.066 -1.401
H -0.288 2.706 -1.478
F 1.869 -3.189 1.027
F -3.207 -0.388 -2.554
C 0.542 -3.015 1.110
F -1.709 1.040 -3.157
C -0.037 0.032 -1.124
C 0.703 -0.592 1.691
F -0.023 -3.933 0.317
N 0.658 1.770 2.150
H -0.962 -1.607 0.770
H 1.652 -1.215 -0.745
C 0.129 -1.618 0.722
H 0.030 4.481 0.260
C -0.017 2.452 -0.461
H 0.638 3.777 2.565
F 0.185 -3.303 2.366
H 0.265 -0.692 2.682
C 0.564 -1.293 -0.702
C 0.156 1.117 -0.103

FC(F)(F)O[C@@H]1C[C@@H](C/C=C/c2nnon2)CCc2nscc2S1, C13H13F3N4O2S2:

Frequencies (harmonic, cm-1): 14, 28, 37, 40, 42, 56, 65, 99, 122, 130, 152, 165, 181, 216, 231, 251, 255, 291, 328, 361, 366, 372, 404, 411, 448, 459, 480, 491, 519, 538, 581, 596, 621, 633, 654, 665, 685, 726, 737, 745, 762, 776, 815, 820, 833, 856, 870, 885, 908, 914, 940, 944, 1001, 1010, 1023, 1039, 1047, 1060, 1072, 1093, 1106, 1110, 1133, 1174, 1187, 1192, 1206, 1244, 1259, 1268, 1291, 1297, 1312, 1319, 1326, 1341, 1345, 1364, 1367, 1387, 1398, 1401, 1419, 1428, 1478, 1480, 1483, 1487, 1497, 1528, 1568, 1720, 3020, 3022, 3034, 3043, 3050, 3069, 3077, 3089, 3092, 3110, 3162, 3187, 3243
Zero-point energy: 166.1 kcal/mol
Entropy at 298.15 K (vibrations below 60 cm^-1 counted as 60): 642.4 J/(mol K)
Rotational constants (GHz): 0.436, 0.113, 0.099

37
C13H13F3N4O2S2
C -1.328 1.355 2.283
S 1.253 2.565 0.119
H 3.276 0.751 -1.024
C -0.357 -2.176 1.022
H -0.208 -2.424 -1.090
H 1.528 -0.365 0.336
H -1.107 2.112 0.031
H 1.303 -0.919 -2.650
N 2.013 1.979 -3.747
N -2.705 -2.375 4.452
F -1.522 2.673 2.365
O -0.232 1.040 1.574
C -2.386 -2.480 2.348
N -3.671 -2.656 2.459
F -2.443 0.837 1.750
H 3.526 0.263 -2.702
C 0.845 3.688 -2.392
H 0.180 -1.959 1.939
N -1.798 -2.308 3.593
C 1.884 -0.727 -1.743
S 1.185 3.378 -4.020
C -0.228 0.301 -0.722
H 1.267 -2.777 -0.195
H 0.291 4.549 -2.052
C 2.053 1.726 -2.453
C 0.944 -0.679 -0.535
C 1.384 2.683 -1.627
H -0.269 0.670 -1.748
H 2.554 -1.580 -1.615
C 2.768 0.507 -1.959
C 0.414 -2.096 -0.253
O -3.913 -2.594 3.792
F -1.184 0.871 3.499
H -2.247 -2.663 0.206
H -1.177 -0.210 -0.541
C -0.228 1.495 0.210
C -1.662 -2.455 1.092

FC(F)(F)O[C@@H]1C[C@H](CCCc2cn[nH]n2)OCS[C@@H]2CCN[C@@H]12, C14H21F3N4O2S:

Frequencies (harmonic, cm-1): 11, 18, 31, 36, 46, 50, 62, 67, 84, 125, 139, 165, 178, 198, 203, 231, 234, 277, 290, 323, 335, 350, 362, 384, 416, 446, 458, 483, 527, 538, 556, 566, 581, 626, 636, 653, 655, 685, 716, 719, 725, 778, 788, 817, 848, 862, 870, 879, 893, 944, 954, 968, 987, 996, 1001, 1019, 1026, 1035, 1043, 1054, 1069, 1080, 1105, 1107, 1119, 1146, 1149, 1162, 1171, 1181, 1183, 1199, 1213, 1218, 1233, 1254, 1262, 1263, 1276, 1291, 1294, 1300, 1304, 1316, 1322, 1331, 1335, 1340, 1353, 1361, 1379, 1382, 1387, 1410, 1414, 1423, 1426, 1427, 1452, 1476, 1485, 1490, 1497, 1501, 1501, 1507, 1535, 1572, 2926, 2996, 3024, 3034, 3043, 3045, 3050, 3066, 3069, 3070, 3079, 3087, 3089, 3094, 3100, 3114, 3116, 3126, 3270, 3557, 3684
Zero-point energy: 229.9 kcal/mol
Entropy at 298.15 K (vibrations below 60 cm^-1 counted as 60): 663.5 J/(mol K)
Rotational constants (GHz): 0.300, 0.118, 0.092

45
C14H21F3N4O2S
H 2.143 -0.219 1.693
H 2.785 1.654 0.632
H 1.416 0.461 -1.828
C -2.179 -1.527 1.248
H -2.181 0.565 0.822
H -0.985 -0.180 -1.563
H -4.066 -2.368 3.762
C 2.580 1.620 -0.440
H -0.299 -1.378 -0.479
C 3.577 2.756 -3.453
H -4.226 -1.698 1.284
C 3.902 1.462 -1.196
C -3.769 0.605 -1.014
S 0.493 -1.846 2.113
C 3.739 1.600 -2.672
C 0.252 0.675 -0.070
F -4.700 0.316 -1.908
H 2.127 2.581 -0.697
C -1.891 -2.480 3.423
H 3.423 0.525 -5.509
H -0.156 1.651 -0.344
F -4.354 1.253 -0.001
H 2.026 -0.470 -0.487
C 1.597 0.501 -0.751
C -3.359 -2.565 2.959
H -1.282 -0.472 2.872
H 3.568 3.791 -3.162
C -1.240 -1.478 2.456
H -1.404 -3.452 3.347
F -2.912 1.478 -1.571
N 3.496 1.087 -4.681
H -1.987 -2.459 0.691
H -3.564 -3.565 2.562
N -3.464 -1.529 1.926
C -2.052 -0.372 0.279
N 3.681 0.544 -3.487
C 1.120 -0.138 2.067
H -1.792 -2.143 4.452
H 4.614 2.211 -0.845
O -3.179 -0.528 -0.635
O 0.346 0.784 1.357
C -0.748 -0.386 -0.520
H 1.143 0.245 3.084
H 4.333 0.482 -0.987
N 3.428 2.404 -4.729